Computed conformers (isolated molecules, atoms numbered as in the SMILES, hydrogens last, machine-learned potential, ±0.4 kJ/mol):

CC(=O)[C@]1(C(F)(F)F)C[C@](Cl)(C(N)=O)CCS1

conformer,shape,relative energy (kJ/mol)
1,C1-C2-C4-C5 -95°; C2-C4-C5-F6 43°; C9-C10-C12-N13 117°; C10-C12-N13-H23 0°; C2 on C4 equatorial; C5 on C4 axial; Cl11 on C10 axial; C12 on C10 equatorial,0.00
2,C1-C2-C4-C5 -48°; C2-C4-C5-F6 -58°; C9-C10-C12-N13 31°; C10-C12-N13-H23 -22°; hydrogen bond N13-H···O3 2.10 Å,0.94
3,C1-C2-C4-C5 -95°; C2-C4-C5-F6 175°; C9-C10-C12-N13 34°; C10-C12-N13-H23 168°,5.61

CC(=O)[C@]1(C(F)(F)F)C[C@@](Cl)(C(N)=O)CCS1

conformer,shape,relative energy (kJ/mol)
1,C1-C2-C4-C5 -101°; C2-C4-C5-F6 59°; C9-C10-C12-N13 -108°; C10-C12-N13-H23 -4°; C2 on C4 axial; C5 on C4 equatorial; Cl11 on C10 axial; C12 on C10 equatorial,0.00
2,C1-C2-C4-C5 59°; C2-C4-C5-F6 -68°; C9-C10-C12-N13 -126°; C10-C12-N13-H23 -179°; C2 on C4 axial; C5 on C4 equatorial; Cl11 on C10 axial; C12 on C10 equatorial,3.84
3,C1-C2-C4-C5 -87°; C2-C4-C5-F6 -66°; C9-C10-C12-N13 -47°; C10-C12-N13-H23 -172°; C2 on C4 equatorial; C5 on C4 axial; Cl11 on C10 equatorial; C12 on C10 axial,5.20
4,C1-C2-C4-C5 -97°; C2-C4-C5-F6 176°; C9-C10-C12-N13 -102°; C10-C12-N13-H23 176°,5.45

CN[C@H]1CC[C@H](SC[C@H](C(=O)OC)N(C)Cc2nnon2)C1

conformer,shape,relative energy (kJ/mol)
1,C1-N2-C3-C4 76°; C5-C6-S7-C8 -61°; C6-S7-C8-C9 147°; S7-C8-C9-C10 -70°; C8-C9-C10-O11 -43°,0.00
2,C1-N2-C3-C4 64°; C5-C6-S7-C8 176°; C6-S7-C8-C9 -83°; S7-C8-C9-C10 -166°; C8-C9-C10-O11 -106°,1.43
3,C1-N2-C3-C4 71°; C5-C6-S7-C8 72°; C6-S7-C8-C9 -80°; S7-C8-C9-C10 -51°; C8-C9-C10-O11 136°,4.22
4,C1-N2-C3-C4 174°; C5-C6-S7-C8 59°; C6-S7-C8-C9 52°; S7-C8-C9-C10 175°; C8-C9-C10-O11 -122°,6.23
5,C1-N2-C3-C4 165°; C5-C6-S7-C8 151°; C6-S7-C8-C9 58°; S7-C8-C9-C10 176°; C8-C9-C10-O11 152°,6.30

CN[C@H]1CC[C@@H](SC[C@H](C(=O)OC)N(C)Cc2nnon2)C1

conformer,shape,relative energy (kJ/mol)
1,C1-N2-C3-C4 168°; C5-C6-S7-C8 69°; C6-S7-C8-C9 -121°; S7-C8-C9-C10 -156°; C8-C9-C10-O11 156°,0.00
2,C1-N2-C3-C4 178°; C5-C6-S7-C8 -145°; C6-S7-C8-C9 -81°; S7-C8-C9-C10 -155°; C8-C9-C10-O11 -114°,2.14
3,C1-N2-C3-C4 173°; C5-C6-S7-C8 87°; C6-S7-C8-C9 -66°; S7-C8-C9-C10 -63°; C8-C9-C10-O11 -55°,4.56
4,C1-N2-C3-C4 -180°; C5-C6-S7-C8 62°; C6-S7-C8-C9 -177°; S7-C8-C9-C10 -176°; C8-C9-C10-O11 -114°,6.90
5,C1-N2-C3-C4 70°; C5-C6-S7-C8 66°; C6-S7-C8-C9 103°; S7-C8-C9-C10 -169°; C8-C9-C10-O11 -11°,8.02